Calculated positions (Å) and forces (eV/Å, ±0.009), distorted molecules. Atoms in the order of the SMILES, hydrogens last

## COC(=O)[C@H]1CC[C@H]1CC(=O)O

Energy above the relaxed shape: 1.072 eV

atom  x (Å)   y (Å)   z (Å)   Fx (eV/Å)  Fy (eV/Å)  Fz (eV/Å)
C1    -2.561  -1.912  0.935   -1.768     2.128      -0.781
O2    -1.220  -1.655  1.114   1.487      -0.030     2.199
C3    -0.618  -1.104  0.103   1.391      -0.427     -1.176
O4    -1.164  -1.014  -0.970  0.181      0.670      -0.574
C5    0.850   -0.764  0.361   -0.659     -0.612     1.959
C6    1.888   -1.046  -0.754  1.822      -0.899     2.628
C7    2.518   0.297   -0.348  2.550      -0.564     0.230
C8    1.281   0.715   0.304   -2.743     2.721      2.302
C9    0.399   1.619   -0.567  0.471      -0.471     -0.181
C10   -0.980  1.890   0.005   3.258      0.854      -4.310
O11   -1.359  1.471   1.000   -2.098     -2.006     5.512
O12   -1.696  2.611   -0.824  -2.322     1.979      -0.316
H13   -2.920  -2.347  1.839   -0.265     -0.274     0.545
H14   -3.069  -0.876  0.749   0.476      -2.102     0.153
H15   -2.659  -2.577  0.096   -0.565     -0.113     -0.343
H16   1.156   -1.149  1.401   -0.431     0.218      -1.724
H17   2.579   -1.926  -0.606  -1.028     0.754      -0.271
H18   1.465   -1.043  -1.697  -0.853     -0.005     -1.848
H19   2.896   0.914   -1.118  0.364      0.740      -0.982
H20   3.350   0.192   0.388   -0.618     -0.238     -0.511
H21   1.300   1.325   1.293   0.396      -1.518     -1.217
H22   0.941   2.533   -0.799  -0.138     0.273      0.245
H23   0.272   1.148   -1.522  -0.379     -0.263     -0.714
H24   -2.537  2.910   -0.355  1.471      -0.813     -0.826

## C[Si](C)(C)[C@H](CN)C[SiH3]

Energy above the relaxed shape: 3.930 eV

atom  x (Å)   y (Å)   z (Å)   Fx (eV/Å)  Fy (eV/Å)  Fz (eV/Å)
C1    -0.854  -0.051  -2.562  -3.396     1.729      1.539
Si2   0.154   0.658   -1.249  3.704      -7.216     -0.764
C3    -0.265  2.167   -0.689  -3.357     7.583      0.204
C4    1.958   0.518   -1.963  0.841      -0.902     5.125
C5    0.203   -0.758  0.188   -3.707     5.781      0.285
C6    -1.285  -1.223  0.371   4.651      -0.392     5.545
N7    -2.151  -0.215  0.832   -6.001     -1.891     -3.657
C8    0.785   -0.102  1.475   2.277      -0.027     0.117
Si9   0.995   -1.272  2.985   -1.767     0.616      -0.913
H10   -0.627  -0.915  -3.065  0.443      -2.789     -0.187
H11   -1.944  0.078   -2.235  1.137      -1.150     -0.143
H12   -0.949  0.550   -3.390  0.374      2.291      -2.018
H13   -1.322  2.318   -0.230  1.637      -0.580     -1.020
H14   -0.168  3.025   -1.551  -0.238     -2.019     1.915
H15   0.377   2.511   0.089   0.749      0.237      0.579
H16   2.720   1.005   -0.995  -1.894     -1.758     -2.915
H17   2.066   1.178   -2.734  0.628      1.512      -2.305
H18   2.218   -0.576  -2.231  -0.217     1.961      0.541
H19   0.721   -1.521  -0.195  2.286      -2.960     -1.076
H20   -1.604  -1.711  -0.420  -1.700     -1.877     -3.959
H21   -1.096  -2.020  1.169   -0.815     0.308      -0.654
H22   -3.212  -0.707  0.942   3.674      1.892      -0.429
H23   -1.971  0.076   1.702   1.139      1.220      3.970
H24   0.272   0.817   1.824   -0.097     -0.538     -0.402
H25   1.864   0.293   1.250   -1.694     -0.685     0.230
H26   1.359   -2.585  2.526   0.484      -0.669     -0.202
H27   1.941   -0.758  3.961   0.138      0.135      0.364
H28   -0.421  -1.476  3.507   0.719      0.186      0.228

## CP(C)/C=C/C=C\C=C/[N+](=O)[O-]

Energy above the relaxed shape: 1.967 eV

atom  x (Å)   y (Å)   z (Å)   Fx (eV/Å)  Fy (eV/Å)  Fz (eV/Å)
C1    1.363   -2.739  -2.605  0.001      0.012      -0.038
P2    1.998   -1.654  -1.264  0.009      0.003      0.014
C3    3.236   -0.708  -2.242  0.011      0.008      0.014
C4    0.662   -0.426  -1.243  0.018      -0.013     -0.007
C5    0.054   -0.047  -0.104  -0.020     0.007      0.018
C6    -1.012  0.932   -0.078  0.104      -0.089     -0.023
C7    -1.688  1.383   1.005   -0.022     -0.008     0.187
C8    -1.424  0.926   2.350   -0.106     0.212      -0.689
C9    -1.999  1.280   3.510   2.018      -2.128     2.088
N10   -2.966  2.137   3.868   -2.562     3.907      -14.340
O11   -3.548  2.794   2.689   2.126      -2.256     2.920
O12   -3.417  2.453   4.827   -2.293     1.092      9.719
H13   2.144   -3.443  -2.891  -0.002     0.003      0.004
H14   0.508   -3.307  -2.244  -0.013     -0.007     0.008
H15   1.066   -2.166  -3.486  0.007      -0.012     0.015
H16   3.639   0.102   -1.636  -0.006     -0.011     -0.009
H17   2.806   -0.293  -3.155  -0.005     0.001      -0.003
H18   4.056   -1.374  -2.510  -0.005     0.005      0.000
H19   0.340   0.020   -2.182  -0.004     0.009      -0.019
H20   0.381   -0.499  0.825   0.002      -0.001     -0.004
H21   -1.290  1.343   -1.043  -0.003     0.002      0.005
H22   -2.463  2.118   0.868   -0.066     0.036      0.147
H23   -0.644  0.187   2.473   -0.048     0.023      0.062
H24   -1.706  0.871   4.462   0.860      -0.793     -0.071

## COCC(=O)/C=C\[C@H](O)c1cccs1

Energy above the relaxed shape: 9.112 eV

atom  x (Å)   y (Å)   z (Å)   Fx (eV/Å)  Fy (eV/Å)  Fz (eV/Å)
C1    -3.150  -1.250  -2.433  3.336      3.223      0.968
O2    -2.058  -2.094  -2.211  -0.507     -1.342     -6.842
C3    -1.613  -2.264  -1.040  -9.630     -6.353     2.552
C4    -1.097  -1.330  -0.366  8.222      17.012     10.541
O5    -1.030  -0.862  0.898   -1.641     -4.316     -4.579
C6    -0.198  -0.240  -1.219  -8.815     -16.135    -5.209
C7    0.499   0.679   -1.040  7.153      15.466     4.584
C8    0.379   1.576   0.401   -1.536     -0.741     -2.663
O9    0.348   2.947   -0.076  -0.878     0.865      3.435
C10   1.536   1.407   1.221   -1.757     -1.304     -0.889
C11   1.629   0.476   2.130   -2.860     -4.500     5.434
C12   2.958   0.330   2.772   -6.638     0.605      -3.718
C13   3.733   1.101   2.145   7.760      4.020      -2.661
S14   2.993   1.869   0.718   4.665      2.015      0.262
H15   -3.999  -1.523  -1.908  -1.521     -0.566     1.457
H16   -3.378  -1.167  -3.455  0.060      -0.353     -1.334
H17   -2.683  -0.242  -2.123  -1.752     -0.823     -0.291
H18   -2.693  -2.474  -0.302  2.438      -0.068     -1.057
H19   -1.064  -3.062  -0.790  1.995      -3.999     -0.177
H20   -0.188  -0.868  -2.186  0.440      1.880      0.462
H21   0.972   1.470   -1.757  -0.442     -2.251     0.898
H22   -0.516  1.220   0.986   0.673      0.752      -0.978
H23   0.277   3.469   0.840   0.256      -1.310     -3.191
H24   0.620   -0.175  2.500   2.992      1.988      -1.020
H25   3.090   -0.156  3.581   1.132      -3.383     5.334
H26   4.897   1.304   2.474   -3.143     -0.383     -1.318